Computed effects of one substituent (gas phase)

Length of the C-C bond

{"substituent": "aminomethyl", "molecule": "NCc1cccc(C(=O)OC[N+](=O)[O-])c1", "length_of_the_c_c_bond_angstrom": 1.476}
{"substituent": "methyl", "molecule": "Cc1cccc(C(=O)OC[N+](=O)[O-])c1", "length_of_the_c_c_bond_angstrom": 1.477}
{"substituent": "hydroxymethyl", "molecule": "O=C(OC[N+](=O)[O-])c1cccc(CO)c1", "length_of_the_c_c_bond_angstrom": 1.477}
{"substituent": "ethyl", "molecule": "CCc1cccc(C(=O)OC[N+](=O)[O-])c1", "length_of_the_c_c_bond_angstrom": 1.477}
{"substituent": "tert-butyl", "molecule": "CC(C)(C)c1cccc(C(=O)OC[N+](=O)[O-])c1", "length_of_the_c_c_bond_angstrom": 1.477}
{"substituent": "isopropyl", "molecule": "CC(C)c1cccc(C(=O)OC[N+](=O)[O-])c1", "length_of_the_c_c_bond_angstrom": 1.477}
{"substituent": "H", "molecule": "O=C(OC[N+](=O)[O-])c1ccccc1", "length_of_the_c_c_bond_angstrom": 1.477}
{"substituent": "cyclopropyl", "molecule": "O=C(OC[N+](=O)[O-])c1cccc(C2CC2)c1", "length_of_the_c_c_bond_angstrom": 1.477}
{"substituent": "acetamido", "molecule": "CC(=O)Nc1cccc(C(=O)OC[N+](=O)[O-])c1", "length_of_the_c_c_bond_angstrom": 1.477}
{"substituent": "methoxy", "molecule": "COc1cccc(C(=O)OC[N+](=O)[O-])c1", "length_of_the_c_c_bond_angstrom": 1.478}
{"substituent": "carbamoyl", "molecule": "NC(=O)c1cccc(C(=O)OC[N+](=O)[O-])c1", "length_of_the_c_c_bond_angstrom": 1.478}
{"substituent": "hydroxy", "molecule": "O=C(OC[N+](=O)[O-])c1cccc(O)c1", "length_of_the_c_c_bond_angstrom": 1.478}
{"substituent": "amino", "molecule": "Nc1cccc(C(=O)OC[N+](=O)[O-])c1", "length_of_the_c_c_bond_angstrom": 1.478}
{"substituent": "acetyl", "molecule": "CC(=O)c1cccc(C(=O)OC[N+](=O)[O-])c1", "length_of_the_c_c_bond_angstrom": 1.478}
{"substituent": "dimethylamino", "molecule": "CN(C)c1cccc(C(=O)OC[N+](=O)[O-])c1", "length_of_the_c_c_bond_angstrom": 1.478}
{"substituent": "methylthio", "molecule": "CSc1cccc(C(=O)OC[N+](=O)[O-])c1", "length_of_the_c_c_bond_angstrom": 1.478}
{"substituent": "vinyl", "molecule": "C=Cc1cccc(C(=O)OC[N+](=O)[O-])c1", "length_of_the_c_c_bond_angstrom": 1.478}
{"substituent": "methoxycarbonyl", "molecule": "COC(=O)c1cccc(C(=O)OC[N+](=O)[O-])c1", "length_of_the_c_c_bond_angstrom": 1.478}
{"substituent": "formyl", "molecule": "O=Cc1cccc(C(=O)OC[N+](=O)[O-])c1", "length_of_the_c_c_bond_angstrom": 1.479}
{"substituent": "acetoxy", "molecule": "CC(=O)Oc1cccc(C(=O)OC[N+](=O)[O-])c1", "length_of_the_c_c_bond_angstrom": 1.479}
{"substituent": "mercapto", "molecule": "O=C(OC[N+](=O)[O-])c1cccc(S)c1", "length_of_the_c_c_bond_angstrom": 1.479}
{"substituent": "ethynyl", "molecule": "C#Cc1cccc(C(=O)OC[N+](=O)[O-])c1", "length_of_the_c_c_bond_angstrom": 1.479}
{"substituent": "carboxy", "molecule": "O=C(O)c1cccc(C(=O)OC[N+](=O)[O-])c1", "length_of_the_c_c_bond_angstrom": 1.479}
{"substituent": "fluoro", "molecule": "O=C(OC[N+](=O)[O-])c1cccc(F)c1", "length_of_the_c_c_bond_angstrom": 1.479}
{"substituent": "chloro", "molecule": "O=C(OC[N+](=O)[O-])c1cccc(Cl)c1", "length_of_the_c_c_bond_angstrom": 1.480}
{"substituent": "bromo", "molecule": "O=C(OC[N+](=O)[O-])c1cccc(Br)c1", "length_of_the_c_c_bond_angstrom": 1.480}
{"substituent": "trifluoromethyl", "molecule": "O=C(OC[N+](=O)[O-])c1cccc(C(F)(F)F)c1", "length_of_the_c_c_bond_angstrom": 1.480}
{"substituent": "methylsulfonyl", "molecule": "CS(=O)(=O)c1cccc(C(=O)OC[N+](=O)[O-])c1", "length_of_the_c_c_bond_angstrom": 1.480}
{"substituent": "cyano", "molecule": "N#Cc1cccc(C(=O)OC[N+](=O)[O-])c1", "length_of_the_c_c_bond_angstrom": 1.481}
{"substituent": "nitro", "molecule": "O=C(OC[N+](=O)[O-])c1cccc([N+](=O)[O-])c1", "length_of_the_c_c_bond_angstrom": 1.481}

{"substituent": "H", "molecule": "O=CC(=O)c1ccco1", "length_of_the_c_c_bond_angstrom": 1.526}
{"substituent": "cyano", "molecule": "N#CC(=O)C(=O)c1ccco1", "length_of_the_c_c_bond_angstrom": 1.532}
{"substituent": "4-methylphenyl", "molecule": "Cc1ccc(C(=O)C(=O)c2ccco2)cc1", "length_of_the_c_c_bond_angstrom": 1.533}
{"substituent": "dihydroxyboryl", "molecule": "O=C(B(O)O)C(=O)c1ccco1", "length_of_the_c_c_bond_angstrom": 1.535}
{"substituent": "cyclopropyl", "molecule": "O=C(C(=O)C1CC1)c1ccco1", "length_of_the_c_c_bond_angstrom": 1.539}
{"substituent": "cyclobutyl", "molecule": "O=C(C(=O)C1CCC1)c1ccco1", "length_of_the_c_c_bond_angstrom": 1.540}

Length of the C:N bond

{"substituent": "tert-butyl", "molecule": "CC#Cc1cc(C(C)(C)C)on1", "length_of_the_c_n_bond_angstrom": 1.316}
{"substituent": "amino", "molecule": "CC#Cc1cc(N)on1", "length_of_the_c_n_bond_angstrom": 1.316}
{"substituent": "carboxymethyl", "molecule": "CC#Cc1cc(CC(=O)O)on1", "length_of_the_c_n_bond_angstrom": 1.316}
{"substituent": "H", "molecule": "CC#Cc1ccon1", "length_of_the_c_n_bond_angstrom": 1.317}
{"substituent": "carbamoyl", "molecule": "CC#Cc1cc(C(N)=O)on1", "length_of_the_c_n_bond_angstrom": 1.319}
{"substituent": "nitro", "molecule": "CC#Cc1cc([N+](=O)[O-])on1", "length_of_the_c_n_bond_angstrom": 1.321}